**Acidities (calculated, gas phase, 298.15 K, from a machine-learned potential, ±2 kJ/mol)**

CC(=O)Oc1cncc(C(F)(F)F)c1

ion formed: atom; deprotonation enthalpy (kJ/mol)
- [CH2-]C(=O)Oc1cncc(C(F)(F)F)c1: C; 1473

NC1Cc2conc2C1

- [NH-]C1Cc2conc2C1: N; 1599

CS(=O)(=O)c1cccc(O)c1S

- CS(=O)(=O)c1cccc(O)c1[S-]: S; 1329
- CS(=O)(=O)c1cccc([O-])c1S: O; 1373
- [CH2-]S(=O)(=O)c1cccc(O)c1S: C; 1490

C#CN1CCOC([N+](=O)[O-])C1

- C#CN1CCO[C-]([N+](=O)[O-])C1: C; 1478
- [C-]#CN1CCOC([N+](=O)[O-])C1: C; 1553

CP(C)C1CCCCN1

- CP(C)C1CCCC[N-]1: N; 1596